**Reaction energies (calculated, isolated molecules, 298.15 K, ±2 kJ/mol)**

{"reaction": "C=C(C=CO)S(C)(=O)=O + C = C=CS(C)(=O)=O + CC=CO", "type": "exchange of groups with methane", "reaction_enthalpy_kj_per_mol": 54}
{"reaction": "C=C(C=COC)C1CO1 + [H][H] = C=C(CCOC)C1CO1", "type": "hydrogenation of the C=C bond", "reaction_enthalpy_kj_per_mol": -92}
{"reaction": "C=C(C=CP(C)C)CO + Br = CP(C)C=CC(C)(Br)CO", "type": "addition of hydrogen bromide to the C=C bond", "reaction_enthalpy_kj_per_mol": -73}
{"reaction": "C=C(C=CS)CC#N + C=C = N#CCC1=CC(S)CCC1", "type": "Diels-Alder reaction with ethylene", "reaction_enthalpy_kj_per_mol": -171}
{"reaction": "C=C(C=CS)CCl + Cl = SC=CC(CCl)CCl", "type": "addition of hydrogen chloride to the C=C bond", "reaction_enthalpy_kj_per_mol": -45}
{"reaction": "C=C(C=CSC)CF + Br = CSC=CC(CF)CBr", "type": "addition of hydrogen bromide to the C=C bond", "reaction_enthalpy_kj_per_mol": -53}